# Reaction enthalpies from bond strengths, computed (gas phase, 298.15 K, bond dissociation enthalpies in kJ/mol, ±2 kJ/mol)

CC(=O)C(=O)CC1CO1 + [H][H] → CC(=O)C=O + CC1CO1
Broken: C-C in CC(=O)C(=O)CC1CO1 339.3, H-H in [H][H] 435.4
Formed: C-H in CC(=O)C=O 370.7, C-H in CC1CO1 417.1
ΔH = 774.7 - 787.8 = -13.1 kJ/mol

CC(=O)C(=O)CCCl + CCl → CCCCl + CC(=O)C(=O)Cl
Broken: C-C in CC(=O)C(=O)CCCl 347.1, C-Cl in CCl 349.7
Formed: C-C in CCCCl 374.9, C-Cl in CC(=O)C(=O)Cl 336.0
ΔH = 696.8 - 710.9 = -14.1 kJ/mol

CC(=O)C(=O)CCF + O → CC(=O)C(=O)O + CCF
Broken: C-C in CC(=O)C(=O)CCF 351.1, O-H in O 496.4
Formed: C-O in CC(=O)C(=O)O 451.9, C-H in CCF 430.6
ΔH = 847.5 - 882.5 = -35.0 kJ/mol

CC(=O)C(=O)CCO + BrBr → O=C(Br)CCO + CC(=O)Br
Broken: C-C in CC(=O)C(=O)CCO 309.7, Br-Br in BrBr 192.5
Formed: C-Br in O=C(Br)CCO 291.2, C-Br in CC(=O)Br 290.0
ΔH = 502.2 - 581.2 = -79.0 kJ/mol